Relaxed molecules, calculated positions (Å). Atoms in no particular order

atom x y z
H1 1.52 -1.13 1.13
C2 -2.99 -0.27 0.10
H3 1.12 0.03 2.38
C4 2.85 0.55 1.22
H5 -2.23 0.57 -2.46
H6 -0.50 0.65 -2.13
C7 -1.43 0.15 -1.86
O8 -0.66 -0.14 0.43
H9 2.91 1.62 1.34
N10 -1.23 -2.41 -2.38
H11 4.92 0.32 0.88
C12 1.50 -0.07 1.35
H13 -3.16 -0.06 1.15
O14 0.62 1.63 -0.12
H15 -3.85 0.11 -0.47
H16 3.92 -1.23 0.82
H17 -2.93 -1.35 -0.04
C18 3.95 -0.15 0.96
C19 0.47 0.59 0.47
C20 -1.31 -1.28 -2.16
C21 -1.73 0.40 -0.38
H22 -1.76 1.47 -0.23

Bonds of each atom but hydrogen, with their lengths:
C2: H13 1.08, H15 1.10, H17 1.09, C21 1.51
C4: H9 1.08, C12 1.49, C18 1.33
C7: H5 1.08, H6 1.09, C20 1.47, C21 1.53
O8: C19 1.35, C21 1.45
N10: C20 1.15
C12: H1 1.08, H3 1.10, C4 1.49, C19 1.51
O14: C19 1.21
C18: C4 1.33, H11 1.08, H16 1.09
C19: O8 1.35, C12 1.51, O14 1.21
C20: C7 1.47, N10 1.15
C21: C2 1.51, C7 1.53, O8 1.45, H22 1.08

Double bonds: C4=C18, O14=C19
Triple bond: N10#C20

SMILES: C=CCC(=O)O[C@H](C)CC#N

Atoms in the order of the SMILES: C18, C4, C12, C19, O14, O8, C21, C2, C7, C20, N10


atom x y z
H1 -1.25 -0.35 0.95
C2 -2.51 -2.49 -0.26
C3 -1.82 -1.29 -0.90
H4 0.79 3.18 -0.50
C5 -0.77 -0.67 0.01
H6 0.47 1.43 1.25
H7 -1.35 -1.59 -1.83
O8 3.58 -0.45 1.79
O9 2.45 1.31 2.39
H10 2.30 2.86 0.36
C11 1.56 2.43 -0.31
H12 2.03 2.18 -1.26
H13 -0.03 -1.43 0.28
C14 0.93 1.20 0.29
C15 -0.07 0.52 -0.62
H16 -3.00 -2.20 0.67
H17 -2.57 -0.53 -1.16
H18 -3.26 -2.91 -0.92
N19 2.72 0.38 1.67
O20 1.95 0.18 0.52
H21 -0.81 1.28 -0.91
H22 -1.79 -3.27 -0.02
H23 0.44 0.21 -1.54

Bonds of each atom but hydrogen, with their lengths:
C2: C3 1.53, H16 1.09, H18 1.08, H22 1.09
C3: C2 1.53, C5 1.52, H7 1.08, H17 1.10
C5: H1 1.10, C3 1.52, H13 1.09, C15 1.52
O8: N19 1.20
O9: N19 1.21
C11: H4 1.09, H10 1.09, H12 1.09, C14 1.51
C14: H6 1.09, C11 1.51, C15 1.51, O20 1.46
C15: C5 1.52, C14 1.51, H21 1.10, H23 1.10
N19: O8 1.20, O9 1.21, O20 1.40
O20: C14 1.46, N19 1.40

Double bond: O8=N19

SMILES: CCCC[C@H](C)O[N+](=O)[O-]

Atoms in the order of the SMILES: C2, C3, C5, C15, C14, C11, O20, N19, O8, O9


atom x y z
C1 1.81 0.47 -1.98
C2 0.03 0.73 1.45
H3 0.38 1.78 -1.05
C4 3.37 -0.69 -3.53
H5 -1.68 -2.85 2.03
H6 1.43 2.03 -3.42
C7 2.84 0.45 -4.07
H8 0.60 0.67 2.39
C9 1.95 1.11 -3.18
Si10 -1.48 -0.42 1.63
H11 -2.79 0.75 -0.09
H12 -0.18 -2.23 2.72
C13 -2.46 0.13 3.11
H14 -1.92 -0.61 -0.80
H15 3.09 0.80 -5.06
H16 -3.34 -0.49 3.26
S17 2.78 -0.96 -1.94
C18 0.98 0.90 -0.86
H19 -1.86 0.08 4.02
H20 4.06 -1.38 -3.97
H21 -0.30 -2.51 0.98
H22 -2.78 1.17 2.99
H23 0.24 2.65 1.16
O24 -0.50 2.05 1.28
C25 -0.85 -2.16 1.86
H26 -3.39 -0.90 0.13
C27 0.92 0.30 0.33
H28 1.51 -0.59 0.52
C29 -2.49 -0.28 0.07

Bonds of each atom but hydrogen, with their lengths:
C1: C9 1.37, S17 1.73, C18 1.46
C2: H8 1.10, Si10 1.91, O24 1.43, C27 1.49
C4: C7 1.37, S17 1.72, H20 1.07
C7: C4 1.37, C9 1.42, H15 1.08
C9: C1 1.37, H6 1.08, C7 1.42
Si10: C2 1.91, C13 1.86, C25 1.86, C29 1.86
C13: Si10 1.86, H16 1.09, H19 1.09, H22 1.09
S17: C1 1.73, C4 1.72
C18: C1 1.46, H3 1.08, C27 1.33
O24: C2 1.43, H23 0.96
C25: H5 1.09, Si10 1.86, H12 1.09, H21 1.10
C27: C2 1.49, C18 1.33, H28 1.08
C29: Si10 1.86, H11 1.08, H14 1.09, H26 1.09

Double bond: C18=C27
Aromatic bonds: C1:C9, C1:S17, C4:C7, C4:S17, C7:C9

SMILES: C[Si](C)(C)[C@H](O)/C=C/c1cccs1

Atoms in the order of the SMILES: C29, Si10, C13, C25, C2, O24, C27, C18, C1, C9, C7, C4, S17


atom x y z
C1 -0.14 3.23 1.07
C2 -0.97 0.92 0.17
H3 -2.02 1.09 0.07
C4 0.30 -2.27 -1.52
C5 -0.26 -0.21 -0.10
C6 -0.63 -1.52 -0.60
N7 1.22 1.30 0.62
H8 -0.15 -2.84 -2.32
H9 0.91 -2.58 0.58
O10 0.99 3.84 1.44
C11 0.02 1.83 0.62
H12 1.24 -1.79 -1.76
H13 -0.48 -3.64 0.05
O14 1.05 0.00 0.16
H15 1.72 3.22 1.33
O16 -1.21 3.78 1.10
H17 -1.69 -1.63 -0.79
C18 0.11 -2.75 -0.12

Bonds of each atom but hydrogen, with their lengths:
C1: O10 1.34, C11 1.48, O16 1.20
C2: H3 1.07, C5 1.36, C11 1.42
C4: C6 1.51, H8 1.08, H12 1.08, C18 1.49
C5: C2 1.36, C6 1.45, O14 1.35
C6: C4 1.51, C5 1.45, H17 1.08, C18 1.51
N7: C11 1.31, O14 1.39
O10: C1 1.34, H15 0.96
C11: C1 1.48, C2 1.42, N7 1.31
O14: C5 1.35, N7 1.39
O16: C1 1.20
C18: C4 1.49, C6 1.51, H9 1.08, H13 1.08

Double bond: C1=O16
Aromatic bonds: C2:C5, C2:C11, C5:O14, N7:C11, N7:O14

SMILES: O=C(O)c1cc(C2CC2)on1

Atoms in the order of the SMILES: O16, C1, O10, C11, C2, C5, C6, C4, C18, O14, N7


atom x y z
N1 0.42 1.03 0.34
H2 1.38 -2.33 1.18
O3 -3.91 1.38 0.10
C4 -2.99 -0.50 -1.43
H5 0.66 -3.12 -0.25
C6 1.71 0.48 0.12
H7 2.76 0.47 3.43
H8 2.26 1.10 -0.60
H9 -3.44 0.00 -2.28
O10 2.92 -1.57 -1.05
O11 0.70 -0.84 -1.92
H12 1.20 1.18 2.72
C13 2.13 0.66 2.57
H14 -3.69 -1.23 -1.01
S15 -2.69 0.68 -0.16
H16 -0.21 0.49 0.93
H17 -2.05 -0.97 -1.70
C18 -1.54 1.75 -0.89
H19 0.44 2.30 -1.29
H20 3.46 -0.25 1.21
O21 -2.03 -0.02 0.92
C22 -0.22 1.71 -0.66
C23 0.76 -2.19 0.30
C24 2.52 0.26 1.36
H25 -1.95 2.41 -1.65
S26 1.58 -1.09 -0.82
H27 -0.22 -1.79 0.55

Bonds of each atom but hydrogen, with their lengths:
N1: C6 1.42, H16 1.02, C22 1.37
O3: S15 1.43
C4: H9 1.08, H14 1.10, S15 1.76, H17 1.09
C6: N1 1.42, H8 1.10, C24 1.50, S26 1.83
O10: S26 1.44
O11: S26 1.43
C13: H7 1.08, H12 1.08, C24 1.33
S15: O3 1.43, C4 1.76, C18 1.73, O21 1.45
C18: S15 1.73, C22 1.34, H25 1.09
O21: S15 1.45
C22: N1 1.37, C18 1.34, H19 1.09
C23: H2 1.09, H5 1.09, S26 1.77, H27 1.09
C24: C6 1.50, C13 1.33, H20 1.08
S26: C6 1.83, O10 1.44, O11 1.43, C23 1.77

Double bonds: O3=S15, O10=S26, O11=S26, C13=C24, S15=O21, C18=C22

SMILES: C=C[C@H](N/C=C\S(C)(=O)=O)S(C)(=O)=O

Atoms in the order of the SMILES: C13, C24, C6, N1, C22, C18, S15, C4, O3, O21, S26, C23, O11, O10


atom x y z
C1 0.01 -3.25 -2.74
N2 -0.39 1.80 0.57
H3 0.78 -3.11 -3.49
C4 0.79 -1.08 3.43
H5 1.51 2.61 0.26
H6 0.36 3.00 -1.04
H7 -2.07 2.99 0.81
C8 0.47 2.85 0.04
C9 0.53 -1.27 -1.65
H10 0.22 3.78 0.55
C11 0.03 0.49 0.19
H12 1.10 -2.07 3.11
H13 0.11 0.83 2.86
H14 -2.03 2.15 -0.75
H15 0.40 -3.86 -1.93
O16 -0.36 0.86 -2.12
H17 -2.40 1.26 0.75
H18 0.80 -0.88 4.49
O19 -0.42 -1.98 -2.24
H20 -0.87 -3.71 -3.17
O21 1.67 -1.63 -1.49
C22 0.01 0.11 -1.24
C23 -1.80 2.06 0.31
C24 0.41 -0.15 2.54
C25 0.40 -0.41 1.12
H26 0.72 -1.40 0.80

Bonds of each atom but hydrogen, with their lengths:
C1: H3 1.08, H15 1.09, O19 1.43, H20 1.08
N2: C8 1.46, C11 1.43, C23 1.46
C4: H12 1.09, H18 1.08, C24 1.34
C8: N2 1.46, H5 1.09, H6 1.10, H10 1.09
C9: O19 1.32, O21 1.21, C22 1.53
C11: N2 1.43, C22 1.48, C25 1.35
O16: C22 1.21
O19: C1 1.43, C9 1.32
O21: C9 1.21
C22: C9 1.53, C11 1.48, O16 1.21
C23: N2 1.46, H7 1.09, H14 1.09, H17 1.09
C24: C4 1.34, H13 1.07, C25 1.44
C25: C11 1.35, C24 1.44, H26 1.09

Double bonds: C4=C24, C9=O21, C11=C25, O16=C22

SMILES: C=C/C=C(/C(=O)C(=O)OC)N(C)C

Atoms in the order of the SMILES: C4, C24, C25, C11, C22, O16, C9, O21, O19, C1, N2, C8, C23


atom x y z
N1 -2.13 1.06 -1.83
H2 2.02 -1.86 -0.49
N3 1.41 -1.29 -1.05
H4 1.88 -1.14 -1.94
C5 -1.78 0.30 -1.05
H6 -2.07 -0.83 0.69
C7 0.00 -0.19 0.62
H8 2.00 0.41 0.12
C9 -0.22 1.04 1.37
C10 1.14 -0.02 -0.40
C11 -1.29 -0.67 -0.06
C12 -0.40 2.08 1.95
H13 -1.09 -1.61 -0.57
H14 0.29 -0.98 1.32
H15 -0.58 2.99 2.47
H16 0.82 0.70 -1.15

Bonds of each atom but hydrogen, with their lengths:
N1: C5 1.14
N3: H2 1.01, H4 1.02, C10 1.45
C5: N1 1.14, C11 1.47
C7: C9 1.46, C10 1.54, C11 1.54, H14 1.09
C9: C7 1.46, C12 1.20
C10: N3 1.45, C7 1.54, H8 1.09, H16 1.09
C11: C5 1.47, H6 1.09, C7 1.54, H13 1.09
C12: C9 1.20, H15 1.06

Triple bonds: N1#C5, C9#C12

SMILES: C#C[C@H](CN)CC#N

Atoms in the order of the SMILES: C12, C9, C7, C10, N3, C11, C5, N1


atom x y z
C1 -1.39 0.67 0.11
N2 3.80 -1.81 -0.28
C3 2.27 -0.25 0.83
H4 0.85 1.07 1.71
H5 -2.51 2.09 1.27
H6 -2.45 -1.14 -0.51
C7 -1.50 1.67 1.26
H8 -1.33 1.19 2.22
C9 1.50 -1.53 -1.08
O10 3.97 -2.64 -1.17
C11 -0.01 0.03 0.03
H12 3.06 -0.01 1.52
O13 4.66 -1.48 0.53
H14 -1.65 0.74 -2.06
C15 0.26 -0.92 -0.96
C16 -1.67 1.41 -1.20
C17 -2.45 -0.42 0.31
C18 2.49 -1.18 -0.17
H19 -3.44 0.02 0.37
H20 -2.26 -0.97 1.24
H21 -0.94 2.19 -1.37
H22 -0.80 2.49 1.15
H23 1.70 -2.25 -1.85
H24 -0.52 -1.19 -1.67
H25 -2.66 1.87 -1.16
C26 1.02 0.35 0.92

Bonds of each atom but hydrogen, with their lengths:
C1: C7 1.53, C11 1.52, C16 1.53, C17 1.53
N2: O10 1.23, O13 1.23, C18 1.46
C3: H12 1.08, C18 1.38, C26 1.39
C7: C1 1.53, H5 1.09, H8 1.09, H22 1.08
C9: C15 1.39, C18 1.39, H23 1.07
O10: N2 1.23
C11: C1 1.52, C15 1.40, C26 1.40
O13: N2 1.23
C15: C9 1.39, C11 1.40, H24 1.09
C16: C1 1.53, H14 1.09, H21 1.08, H25 1.09
C17: C1 1.53, H6 1.09, H19 1.09, H20 1.10
C18: N2 1.46, C3 1.38, C9 1.39
C26: C3 1.39, H4 1.08, C11 1.40

Double bond: N2=O13
Aromatic bonds: C3:C18, C3:C26, C9:C15, C9:C18, C11:C15, C11:C26

SMILES: CC(C)(C)c1ccc([N+](=O)[O-])cc1

Atoms in the order of the SMILES: C16, C1, C7, C17, C11, C15, C9, C18, N2, O13, O10, C3, C26